# Calculated proton affinities (isolated molecules, 298.15 K, ±0.5 kcal/mol)

## NCC1C=COC=C1

ion formed: atom | proton affinity (kcal/mol)
- [NH3+]CC1C=COC=C1: N | 223.7

## O=C(O)C1C=COC=C1

- OC(=[OH+])C1C=COC=C1: O | 196.6
- O=C(O)C1C=C[OH+]C=C1: O | 176.6

## O=CC1C=COC=C1

- [OH+]=CC1C=COC=C1: O | 194.1
- O=CC1C=C[OH+]C=C1: O | 172.2

## O=[N+]([O-])C1C=COC=C1

- O=[N+]([O-])C1C=C[OH+]C=C1: O | 162.9

## OCC1C=COC=C1

- [OH2+]CC1C=COC=C1: O | 193.9
- OCC1C=C[OH+]C=C1: O | 190.5

## SC1C=COC=C1

- SC1C=C[OH+]C=C1: O | 173.7